Computed reaction enthalpies from bond strengths (gas phase, 298.15 K, bond dissociation enthalpies in kJ/mol, machine-learned potential, ±1.9 kJ/mol):

OC1COCSC1 + Cl → OC1(Cl)COCSC1 + [H][H]
Broken: C-H in OC1COCSC1 403.6, Cl-H in Cl 431.1
Formed: C-Cl in OC1(Cl)COCSC1 350.0, H-H in [H][H] 435.4
ΔH = 834.7 - 785.4 = 49.3 kJ/mol